# Conformers, calculated (gas phase, atoms numbered as in the SMILES, hydrogens last, machine-learned potential, ±0.4 kJ/mol)

## O=C(O)C/C=N\C(=O)CC(F)F

conformer,shape,energy above the lowest (kJ/mol)
1,O1-C2-O3-H13 -179°; O1-C2-C4-C5 111°; C2-C4-C5-N6 102°; C5-N6-C7-O8 -59°; N6-C7-C9-C10 -155°; hydrogen bond O3-H···O8 1.79 Å,0.0
2,O1-C2-O3-H13 0°; O1-C2-C4-C5 6°; C2-C4-C5-N6 156°; C5-N6-C7-O8 70°; N6-C7-C9-C10 143°,1.4
3,O1-C2-O3-H13 0°; O1-C2-C4-C5 7°; C2-C4-C5-N6 156°; C5-N6-C7-O8 64°; N6-C7-C9-C10 43°,2.3
4,O1-C2-O3-H13 -1°; O1-C2-C4-C5 -13°; C2-C4-C5-N6 60°; C5-N6-C7-O8 55°; N6-C7-C9-C10 -173°,3.3
5,O1-C2-O3-H13 -179°; O1-C2-C4-C5 112°; C2-C4-C5-N6 102°; C5-N6-C7-O8 -61°; N6-C7-C9-C10 -86°; hydrogen bond O3-H···O8 1.80 Å,4.7

## O=C(O)C/C=N\C(=O)C[C@@H]1CO1

conformer,shape,energy above the lowest (kJ/mol)
1,O1-C2-O3-H13 180°; O1-C2-C4-C5 -114°; C2-C4-C5-N6 -100°; C5-N6-C7-O8 60°; N6-C7-C9-C10 112°; hydrogen bond O3-H···O8 1.78 Å,0.0
2,O1-C2-O3-H13 -180°; O1-C2-C4-C5 -114°; C2-C4-C5-N6 -101°; C5-N6-C7-O8 62°; N6-C7-C9-C10 41°; hydrogen bond O3-H···O8 1.79 Å,0.0
3,O1-C2-O3-H13 -3°; O1-C2-C4-C5 -4°; C2-C4-C5-N6 117°; C5-N6-C7-O8 82°; N6-C7-C9-C10 56°,0.6
4,O1-C2-O3-H13 -1°; O1-C2-C4-C5 -4°; C2-C4-C5-N6 163°; C5-N6-C7-O8 68°; N6-C7-C9-C10 118°,3.6
5,O1-C2-O3-H13 0°; O1-C2-C4-C5 -3°; C2-C4-C5-N6 168°; C5-N6-C7-O8 67°; N6-C7-C9-C10 116°,3.6

## O=C(O)C/C=N\C(=O)CCCl

conformer,shape,energy above the lowest (kJ/mol)
1,O1-C2-O3-H12 -180°; O1-C2-C4-C5 112°; C2-C4-C5-N6 101°; C5-N6-C7-O8 -59°; N6-C7-C9-C10 -146°; hydrogen bond O3-H···O8 1.78 Å,0.0
2,O1-C2-O3-H12 0°; O1-C2-C4-C5 4°; C2-C4-C5-N6 144°; C5-N6-C7-O8 69°; N6-C7-C9-C10 150°,4.2
3,O1-C2-O3-H12 -179°; O1-C2-C4-C5 112°; C2-C4-C5-N6 101°; C5-N6-C7-O8 -57°; N6-C7-C9-C10 180°; hydrogen bond O3-H···O8 1.78 Å,5.8

## O=C(O)C/C=N/C(=O)C[N+](=O)[O-]

conformer,shape,energy above the lowest (kJ/mol)
1,O1-C2-O3-H13 0°; O1-C2-C4-C5 18°; C2-C4-C5-N6 141°; C5-N6-C7-O8 -61°; N6-C7-C9-N10 -37°,0.0
2,O1-C2-O3-H13 0°; O1-C2-C4-C5 15°; C2-C4-C5-N6 141°; C5-N6-C7-O8 -57°; N6-C7-C9-N10 -39°,0.0
3,O1-C2-O3-H13 0°; O1-C2-C4-C5 1°; C2-C4-C5-N6 125°; C5-N6-C7-O8 -49°; N6-C7-C9-N10 -178°,0.8

## O=C(O)C/C=N\C(=O)C[N+](=O)[O-]

conformer,shape,energy above the lowest (kJ/mol)
1,O1-C2-O3-H13 0°; O1-C2-C4-C5 9°; C2-C4-C5-N6 153°; C5-N6-C7-O8 68°; N6-C7-C9-N10 49°,0.0
2,O1-C2-O3-H13 -2°; O1-C2-C4-C5 -1°; C2-C4-C5-N6 58°; C5-N6-C7-O8 57°; N6-C7-C9-N10 -178°,1.9
3,O1-C2-O3-H13 -179°; O1-C2-C4-C5 111°; C2-C4-C5-N6 102°; C5-N6-C7-O8 -60°; N6-C7-C9-N10 -53°; hydrogen bond O3-H···O8 1.83 Å,2.1
4,O1-C2-O3-H13 2°; O1-C2-C4-C5 -158°; C2-C4-C5-N6 117°; C5-N6-C7-O8 75°; N6-C7-C9-N10 43°,3.1

## O=C(O)C/C=N/C(=O)Cc1ccccc1

conformer,shape,energy above the lowest (kJ/mol)
1,O1-C2-O3-H16 -3°; O1-C2-C4-C5 118°; C2-C4-C5-N6 -114°; C5-N6-C7-O8 80°; N6-C7-C9-C10 61°,0.0
2,O1-C2-O3-H16 -178°; O1-C2-C4-C5 172°; C2-C4-C5-N6 11°; C5-N6-C7-O8 -41°; N6-C7-C9-C10 -60°; hydrogen bond O3-H···N6 1.75 Å,2.5
3,O1-C2-O3-H16 -176°; O1-C2-C4-C5 166°; C2-C4-C5-N6 16°; C5-N6-C7-O8 -44°; N6-C7-C9-C10 -61°; hydrogen bond O3-H···N6 1.76 Å,2.5
4,O1-C2-O3-H16 -179°; O1-C2-C4-C5 180°; C2-C4-C5-N6 -2°; C5-N6-C7-O8 45°; N6-C7-C9-C10 63°; hydrogen bond O3-H···N6 1.75 Å,2.7
5,O1-C2-O3-H16 0°; O1-C2-C4-C5 -1°; C2-C4-C5-N6 127°; C5-N6-C7-O8 -50°; N6-C7-C9-C10 83°,5.5